Calculated positions (Å), relaxed molecules. Atoms in the order of the SMILES, hydrogens last

CC(=O)NC[C@H](O)[C@H](O)OC(C)=O

26
CC(=O)NC[C@H](O)[C@H](O)OC(C)=O
C 3.466 -0.858 2.939
C 2.241 -1.040 2.084
O 1.225 -1.570 2.520
N 2.318 -0.588 0.814
C 1.258 -0.816 -0.154
C 0.119 0.185 -0.038
O -0.581 0.077 1.177
C -0.864 -0.033 -1.174
O -0.196 0.073 -2.385
O -1.862 0.991 -1.043
C -2.884 0.877 -1.902
C -3.932 1.915 -1.652
O -2.929 0.032 -2.767
H 4.285 -0.371 2.415
H 3.790 -1.836 3.284
H 3.194 -0.270 3.812
H 3.169 -0.154 0.507
H 0.868 -1.824 0.000
H 1.687 -0.759 -1.150
H 0.520 1.199 -0.144
H -0.138 -0.586 1.730
H -1.371 -0.994 -1.070
H -0.840 -0.159 -3.063
H -4.356 1.766 -0.661
H -3.478 2.903 -1.670
H -4.706 1.839 -2.407

Angles: C1–C2–O3 122°, C1–C2–N4 117°, O3–C2–N4 122°, C2–N4–C5 122°, N4–C5–C6 113°, C5–C6–O7 113°, C5–C6–C8 109°, O7–C6–C8 108°, C6–C8–O9 109°, C6–C8–O10 106°, O9–C8–O10 111°, C8–O10–C11 114°, O10–C11–C12 112°, O10–C11–O13 123°, C12–C11–O13 125°

C6 [C@H]: H20, O7, C8 anticlockwise seen from C5
C8 [C@H]: H22, O9, O10 anticlockwise seen from C6

S[C@H]1C[C@H]1/C=C/[C@H]1CO1

19
S[C@H]1C[C@H]1/C=C/[C@H]1CO1
S -1.530 -1.962 0.991
C -2.331 -0.482 0.417
C -1.972 0.800 1.122
C -1.564 0.610 -0.306
C -0.152 0.418 -0.704
C 0.902 0.818 0.005
C 2.298 0.553 -0.403
C 2.848 -0.809 -0.366
O 2.490 -0.190 -1.604
H -1.386 -2.556 -0.200
H -3.365 -0.608 0.134
H -2.771 1.489 1.347
H -1.196 0.731 1.870
H -2.171 1.124 -1.041
H 0.026 -0.091 -1.644
H 0.772 1.350 0.940
H 2.998 1.372 -0.279
H 2.192 -1.611 -0.055
H 3.910 -0.958 -0.221

Angles: S1–C2–C3 117°, S1–C2–C4 122°, C3–C2–C4 59°, C2–C3–C4 61°, C2–C4–C3 60°, C2–C4–C5 121°, C3–C4–C5 122°, C4–C5–C6 125°, C5–C6–C7 123°, C6–C7–C8 121°, C6–C7–O9 117°, C8–C7–O9 59°, C7–C8–O9 59°, C7–O9–C8 62°

C5=C6 E: C4 and C7 on opposite sides